# Geometry, computed (isolated molecules, Å, at the energy minimum)

26
C11H10F4O
C 0.644 1.250 1.340
C -1.227 0.682 -0.287
F 2.021 -3.241 -2.653
C 1.238 -2.301 -2.099
H -0.001 -3.751 -1.137
C 1.513 -0.971 -2.349
H 0.884 1.039 -1.969
H -1.033 -0.008 1.754
F -1.439 2.147 3.094
H 1.010 1.837 0.497
H -1.123 1.629 -0.820
H 2.605 0.219 1.349
H 0.809 1.863 2.231
C 1.529 0.040 1.518
H -2.278 0.398 -0.333
C -0.833 0.900 1.182
F -1.507 3.168 1.199
C 0.177 -2.700 -1.304
H 2.343 -0.704 -2.985
C -1.697 1.978 1.790
C 0.690 -0.008 -1.771
F -2.999 1.690 1.683
H -1.453 -2.019 -0.103
O 1.135 -1.045 1.864
C -0.628 -1.722 -0.736
C -0.382 -0.367 -0.957

Structure: O=CC[C@H](Cc1ccc(F)cc1)C(F)(F)F